## Geometry, calculated (isolated molecules, Å, at the energy minimum)

30
C11H15NO3
C -1.0789 1.1493 -1.9192
H -2.2320 2.9602 -1.7878
C 2.0720 -2.0317 0.3421
C 0.6280 -3.4212 3.3626
H 1.0853 -4.1901 3.9759
H -0.3528 2.2764 0.5138
C 1.7909 -1.1093 -0.6426
H -3.1586 2.3691 0.4361
H 2.9856 -2.6083 0.3245
C -0.0213 -1.5261 1.4239
H -1.2486 1.1346 -2.9951
O 0.9452 1.9226 -3.3734
C 0.5964 -0.3697 -0.6219
C -1.2688 2.6981 0.1012
H -1.2222 -0.0408 0.4829
C -0.2983 -0.5979 0.4188
H 2.4913 -0.9501 -1.4487
N 1.3218 1.0049 -2.3754
C 1.1651 -2.2464 1.3858
H -0.7377 -1.6654 2.2182
O -2.3312 1.9702 0.7119
H 1.7812 2.0828 -3.8154
H 0.4713 -2.5225 3.9614
H -0.4976 3.2221 -1.8221
C -1.2776 2.5811 -1.4109
H -1.8082 0.4874 -1.4580
H -0.3326 -3.7776 2.9869
C 0.3115 0.6271 -1.6751
H -1.3117 3.7492 0.3967
O 1.5323 -3.1782 2.3029

Structure: COc1ccc(/C(CCCO)=N/O)cc1

30
C11H15NO3
H -1.2355 -0.0856 3.9623
H 1.3302 2.5765 -1.2226
C 1.8569 -0.7540 -1.6400
H -0.8418 -2.3208 3.1216
H 2.7941 2.8853 -2.9546
C -0.2755 -0.3405 -0.5649
C 2.1009 0.6188 -1.7035
C -1.4970 -0.8742 0.0748
H -3.7315 0.7818 -1.0192
C -0.7977 -1.5031 2.4016
N -2.6924 -0.4266 -0.0679
H -3.2844 -0.4970 2.0995
H 4.5147 2.4553 -2.8409
H 2.5956 -1.4314 -2.0431
H -0.7449 1.7264 -0.2543
O 3.2748 0.9837 -2.2763
C -1.3746 -1.9952 1.0703
H -2.3652 -2.4158 1.2335
O -2.9564 -0.5178 3.0055
H -0.7430 -2.7868 0.6677
H 3.5957 2.8208 -1.3650
O -2.7826 0.6472 -0.9688
C -1.5581 -0.3003 2.9451
C 1.1621 1.5114 -1.1924
C 0.6902 -1.2226 -1.0662
H 0.5197 -2.2895 -1.0242
C 3.5478 2.3700 -2.3573
C -0.0184 1.0264 -0.6371
H 0.2522 -1.2257 2.2785
H -1.3363 0.5834 2.3378

Structure: COc1ccc(/C(CCCO)=N\O)cc1

29
C10H13NO4S
H 1.5114 -2.2974 -0.6853
H -3.5976 1.6154 -3.1511
O 3.4015 0.0988 2.5661
O -2.1850 1.9072 -0.7295
C 0.2946 -0.6204 -0.0970
S -3.0314 0.8019 -1.0800
H 3.2905 2.1486 2.8710
C -2.2435 -0.7208 -0.5634
H 1.1420 1.6053 2.3213
C 2.4366 -1.1853 0.8756
C 0.2113 0.4633 0.7753
C -0.8199 -0.9117 -1.0199
O -4.3726 0.7451 -0.5769
H 4.2650 1.1927 4.0090
N -0.7493 -1.3654 -2.2210
H 3.3070 -1.8222 0.9383
H 2.4915 1.1472 4.1091
C 3.3458 1.2160 3.4342
H -0.6435 1.1234 0.7347
O 0.5593 -1.5161 -2.6831
C -3.0935 0.7036 -2.8391
H 0.4191 -1.8280 -3.5800
H -2.8784 -1.5191 -0.9419
H -2.3234 -0.6911 0.5224
H -3.6678 -0.1715 -3.1283
C 1.4277 -1.4456 -0.0299
H -2.0842 0.6608 -3.2340
C 2.3520 -0.0810 1.7276
C 1.2345 0.7461 1.6760

Structure: COc1ccc(/C(CS(C)(=O)=O)=N\O)cc1